Conformers (computed, gas phase, atoms numbered as in the SMILES, hydrogens last, from a machine-learned potential, ±0.4 kJ/mol)

**CC(=O)C[C@@H]1CC[C@@H]([S@@](C)=O)C1=O**

| conformer | shape | ΔE (kJ/mol) |
| --- | --- | --- |
| 1 | C1-C2-C4-C5 -177°; C2-C4-C5-C6 65°; C7-C8-S9-C10 -167° | 0.0 |
| 2 | C1-C2-C4-C5 180°; C2-C4-C5-C6 65°; C7-C8-S9-C10 -66° | 1.6 |
| 3 | C1-C2-C4-C5 175°; C2-C4-C5-C6 -73°; C7-C8-S9-C10 -167° | 4.9 |
| 4 | C1-C2-C4-C5 178°; C2-C4-C5-C6 -71°; C7-C8-S9-C10 -64° | 6.4 |
| 5 | C1-C2-C4-C5 178°; C2-C4-C5-C6 -75°; C7-C8-S9-C10 -167° | 8.2 |

**CC(=O)C[C@@H]1CC[C@@H]([S@](C)=O)C1=O**

| conformer | shape | ΔE (kJ/mol) |
| --- | --- | --- |
| 1 | C1-C2-C4-C5 -180°; C2-C4-C5-C6 64°; C7-C8-S9-C10 -179° | 0.0 |
| 2 | C1-C2-C4-C5 179°; C2-C4-C5-C6 -71°; C7-C8-S9-C10 -179° | 2.8 |
| 3 | C1-C2-C4-C5 -179°; C2-C4-C5-C6 66°; C7-C8-S9-C10 73° | 7.7 |
| 4 | C1-C2-C4-C5 173°; C2-C4-C5-C6 -74°; C7-C8-S9-C10 73° | 10.5 |

**CC(=O)C[C@@H]1CC[C@H]([S@@](C)=O)C1=O**

| conformer | shape | ΔE (kJ/mol) |
| --- | --- | --- |
| 1 | C1-C2-C4-C5 169°; C2-C4-C5-C6 -69°; C7-C8-S9-C10 176° | 0.0 |
| 2 | C1-C2-C4-C5 174°; C2-C4-C5-C6 -70°; C7-C8-S9-C10 176° | 0.0 |
| 3 | C1-C2-C4-C5 -137°; C2-C4-C5-C6 -168°; C7-C8-S9-C10 175° | 4.7 |
| 4 | C1-C2-C4-C5 74°; C2-C4-C5-C6 46°; C7-C8-S9-C10 -178° | 11.4 |
| 5 | C1-C2-C4-C5 178°; C2-C4-C5-C6 -74°; C7-C8-S9-C10 -64° | 13.5 |

**CC(=O)C[C@@H]1CC[C@H]([S@](C)=O)C1=O**

| conformer | shape | ΔE (kJ/mol) |
| --- | --- | --- |
| 1 | C1-C2-C4-C5 -172°; C2-C4-C5-C6 67°; C7-C8-S9-C10 -173° | 0.0 |
| 2 | C1-C2-C4-C5 -140°; C2-C4-C5-C6 -168°; C7-C8-S9-C10 165° | 4.0 |
| 3 | C1-C2-C4-C5 172°; C2-C4-C5-C6 -73°; C7-C8-S9-C10 74° | 6.4 |

**CC(=O)C[C@@H]1CC[C@@H](S)C1=O**

| conformer | shape | ΔE (kJ/mol) |
| --- | --- | --- |
| 1 | C1-C2-C4-C5 -179°; C2-C4-C5-C6 66°; C7-C8-S9-H23 156° | 0.0 |
| 2 | C1-C2-C4-C5 -177°; C2-C4-C5-C6 62°; C7-C8-S9-H23 167° | 2.5 |
| 3 | C1-C2-C4-C5 172°; C2-C4-C5-C6 -73°; C7-C8-S9-H23 159° | 4.2 |
| 4 | C1-C2-C4-C5 178°; C2-C4-C5-C6 -73°; C7-C8-S9-H23 162° | 4.2 |

**CC(=O)C[C@@H]1CC[C@H](S)C1=O**

| conformer | shape | ΔE (kJ/mol) |
| --- | --- | --- |
| 1 | C1-C2-C4-C5 176°; C2-C4-C5-C6 -73°; C7-C8-S9-H23 -164° | 0.0 |
| 2 | C1-C2-C4-C5 179°; C2-C4-C5-C6 -72°; C7-C8-S9-H23 -165° | 0.2 |
| 3 | C1-C2-C4-C5 -136°; C2-C4-C5-C6 -168°; C7-C8-S9-H23 -163° | 3.4 |
| 4 | C1-C2-C4-C5 172°; C2-C4-C5-C6 66°; C7-C8-S9-H23 -75° | 4.0 |
| 5 | C1-C2-C4-C5 177°; C2-C4-C5-C6 -75°; C7-C8-S9-H23 -147° | 6.8 |